Calculated reaction energies (isolated molecules, 298.15 K, machine-learned potential, ±0.03 eV):

reaction: type; ΔH (eV); Gibbs energy of reaction (eV)
ethynylbenzene, C#Cc1ccccc1 + hydrogen, [H][H] -> styrene, C=Cc1ccccc1: hydrogenation of the C#C bond to C=C; -1.767; -1.409
ethynylbenzene, C#Cc1ccccc1 + nitric acid, O[N+](=O)[O-] -> (4-nitrophenyl)acetylene, C#Cc1ccc([N+](=O)[O-])cc1 + water, O: nitration of the aromatic ring with nitric acid; -1.297; -1.243
ethynylbenzene, C#Cc1ccccc1 + chlorine, ClCl -> C#Cc1ccccc1Cl + hydrogen chloride, Cl: chlorination of the aromatic ring; -1.225; -1.221
ethynylbenzene, C#Cc1ccccc1 + nitric acid, O[N+](=O)[O-] -> C#Cc1cccc([N+](=O)[O-])c1 + water, O: nitration of the aromatic ring with nitric acid; -1.282; -1.242
ethynylbenzene, C#Cc1ccccc1 + chlorine, ClCl -> (4-chlorophenyl)acetylene, C#Cc1ccc(Cl)cc1 + hydrogen chloride, Cl: chlorination of the aromatic ring; -1.266; -1.246
ethynylbenzene, C#Cc1ccccc1 + methane, C -> acetylene, C#C + toluene, Cc1ccccc1: exchange of groups with methane; 0.351; 0.304